Isomers, calculated (isolated molecules, 298.15 K)

C17H23FN2S2 (±0.3 kcal/mol):

| isomer | ΔH relative to the lowest isomer listed (kcal/mol) |
| --- | --- |
| CC(C)(CCF)[C@]1(C)S[C@H](Cc2ccncc2)C[C@@H](C#N)S1 | 0.0 |
| CC(C)(CCF)[C@]1(C)S[C@@H](Cc2ccncc2)C[C@H](C#N)S1 | 0.5 |
| CC(C)(CCF)[C@]1(C)S[C@H](Cc2ccncc2)C[C@H](C#N)S1 | 0.9 |

C10H20O3 (±0.6 kcal/mol):

| isomer | ΔH relative to the lowest isomer listed (kcal/mol) |
| --- | --- |
| CC(C)COC(=O)[C@H](O)C(C)(C)C | 0.0 |
| CC(=O)C[C@H](O)[C@@H](O)CC(C)(C)C | 7.8 |
| CCOC(C)(C)O[C@H]1CCCCO1 | 19.6 |
| COC(CC(C)=O)(CC(C)C)OC | 27.7 |

C6H9ClO3 (±0.2 kcal/mol):

| isomer | ΔH relative to the lowest isomer listed (kcal/mol) |
| --- | --- |
| CO[C@H](O)/C=C/C(=O)CCl | 0.0 |
| CO[C@H](O)/C=C\C(=O)CCl | 0.8 |

C11H18N6S (±0.3 kcal/mol):

| isomer | ΔH relative to the lowest isomer listed (kcal/mol) |
| --- | --- |
| C(=C/[C@H]1C[C@@H]2CCN[C@@H]2CCN1)/Nc1nnsn1 | 0.0 |
| C(=C/[C@H]1C[C@@H]2CCN[C@H]2CCN1)/Nc1nnsn1 | 0.4 |
| C(=C/[C@H]1C[C@H]2CCN[C@H]2CCN1)/Nc1nnsn1 | 1.1 |
| C(=C\[C@H]1C[C@H]2CCN[C@H]2CCN1)/Nc1nnsn1 | 2.7 |